## Computed bond lengths and angles (gas phase, atoms numbered as in the SMILES, hydrogens last)

### C=C[C@H](C)S/C=C/c1ccc([N+](=O)[O-])cc1

{"bond": "C1=C2", "length_angstrom": 1.333}
{"bond": "C2-C3", "length_angstrom": 1.492}
{"bond": "C3-C4", "length_angstrom": 1.523}
{"bond": "C3-S5", "length_angstrom": 1.830}
{"bond": "S5-C6", "length_angstrom": 1.739}
{"bond": "C6=C7", "length_angstrom": 1.342}
{"bond": "C7-C8", "length_angstrom": 1.462}
{"bond": "C8:C9", "length_angstrom": 1.403}
{"bond": "C9:C10", "length_angstrom": 1.384}
{"bond": "C10:C11", "length_angstrom": 1.389}
{"bond": "C11-N12", "length_angstrom": 1.464}
{"bond": "N12=O13", "length_angstrom": 1.223}
{"bond": "N12-O14", "length_angstrom": 1.223}
{"bond": "C11:C15", "length_angstrom": 1.385}
{"bond": "C15:C16", "length_angstrom": 1.387}
{"bond": "C16:C8", "length_angstrom": 1.400}
{"bond": "C1-H17", "length_angstrom": 1.083}
{"bond": "C1-H18", "length_angstrom": 1.080}
{"bond": "C2-H19", "length_angstrom": 1.085}
{"bond": "C3-H20", "length_angstrom": 1.090}
{"bond": "C4-H21", "length_angstrom": 1.089}
{"bond": "C4-H22", "length_angstrom": 1.090}
{"bond": "C4-H23", "length_angstrom": 1.089}
{"bond": "C6-H24", "length_angstrom": 1.084}
{"bond": "C7-H25", "length_angstrom": 1.084}
{"bond": "C9-H26", "length_angstrom": 1.080}
{"bond": "C10-H27", "length_angstrom": 1.078}
{"bond": "C15-H28", "length_angstrom": 1.078}
{"bond": "C16-H29", "length_angstrom": 1.082}

{"angle": "C1-C2-C3", "value_degrees": 123.9}
{"angle": "C2-C3-C4", "value_degrees": 112.1}
{"angle": "C2-C3-S5", "value_degrees": 110.5}
{"angle": "C4-C3-S5", "value_degrees": 106.4}
{"angle": "C3-S5-C6", "value_degrees": 100.7}
{"angle": "S5-C6-C7", "value_degrees": 122.9}
{"angle": "C6-C7-C8", "value_degrees": 125.1}
{"angle": "C7-C8-C9", "value_degrees": 123.0}
{"angle": "C7-C8-C16", "value_degrees": 118.7}
{"angle": "C9-C8-C16", "value_degrees": 118.3}
{"angle": "C8-C9-C10", "value_degrees": 121.0}
{"angle": "C9-C10-C11", "value_degrees": 118.8}
{"angle": "C10-C11-N12", "value_degrees": 119.0}
{"angle": "C10-C11-C15", "value_degrees": 122.0}

### C=C(C)CC(=O)/C=C\C#CC

{"bond": "C1=C2", "length_angstrom": 1.333}
{"bond": "C2-C3", "length_angstrom": 1.498}
{"bond": "C2-C4", "length_angstrom": 1.501}
{"bond": "C4-C5", "length_angstrom": 1.516}
{"bond": "C5=O6", "length_angstrom": 1.217}
{"bond": "C5-C7", "length_angstrom": 1.483}
{"bond": "C7=C8", "length_angstrom": 1.347}
{"bond": "C8-C9", "length_angstrom": 1.421}
{"bond": "C9#C10", "length_angstrom": 1.209}
{"bond": "C10-C11", "length_angstrom": 1.458}
{"bond": "C1-H12", "length_angstrom": 1.081}
{"bond": "C1-H13", "length_angstrom": 1.082}
{"bond": "C3-H14", "length_angstrom": 1.088}
{"bond": "C3-H15", "length_angstrom": 1.089}
{"bond": "C3-H16", "length_angstrom": 1.092}
{"bond": "C4-H17", "length_angstrom": 1.092}
{"bond": "C4-H18", "length_angstrom": 1.094}
{"bond": "C7-H19", "length_angstrom": 1.082}
{"bond": "C8-H20", "length_angstrom": 1.084}
{"bond": "C11-H21", "length_angstrom": 1.088}
{"bond": "C11-H22", "length_angstrom": 1.088}
{"bond": "C11-H23", "length_angstrom": 1.088}

{"angle": "C1-C2-C3", "value_degrees": 122.6}
{"angle": "C1-C2-C4", "value_degrees": 120.9}
{"angle": "C3-C2-C4", "value_degrees": 116.6}
{"angle": "C2-C4-C5", "value_degrees": 113.6}
{"angle": "C4-C5-O6", "value_degrees": 121.9}
{"angle": "C4-C5-C7", "value_degrees": 120.1}
{"angle": "O6-C5-C7", "value_degrees": 118.0}
{"angle": "C5-C7-C8", "value_degrees": 129.4}
{"angle": "C7-C8-C9", "value_degrees": 128.2}
{"angle": "C8-C9-C10", "value_degrees": 176.2}
{"angle": "C9-C10-C11", "value_degrees": 178.0}

### C=C(/C=C/NC(C)=O)C(N)=O

{"bond": "C1=C2", "length_angstrom": 1.345}
{"bond": "C2-C3", "length_angstrom": 1.454}
{"bond": "C3=C4", "length_angstrom": 1.343}
{"bond": "C4-N5", "length_angstrom": 1.382}
{"bond": "N5-C6", "length_angstrom": 1.377}
{"bond": "C6-C7", "length_angstrom": 1.505}
{"bond": "C6=O8", "length_angstrom": 1.215}
{"bond": "C2-C9", "length_angstrom": 1.503}
{"bond": "C9-N10", "length_angstrom": 1.360}
{"bond": "C9=O11", "length_angstrom": 1.219}
{"bond": "C1-H12", "length_angstrom": 1.080}
{"bond": "C1-H13", "length_angstrom": 1.081}
{"bond": "C3-H14", "length_angstrom": 1.085}
{"bond": "C4-H15", "length_angstrom": 1.077}
{"bond": "N5-H16", "length_angstrom": 1.008}
{"bond": "C7-H17", "length_angstrom": 1.089}
{"bond": "C7-H18", "length_angstrom": 1.084}
{"bond": "C7-H19", "length_angstrom": 1.089}
{"bond": "N10-H20", "length_angstrom": 1.004}
{"bond": "N10-H21", "length_angstrom": 1.002}

{"angle": "C1-C2-C3", "value_degrees": 121.3}
{"angle": "C1-C2-C9", "value_degrees": 119.4}
{"angle": "C3-C2-C9", "value_degrees": 119.3}
{"angle": "C2-C3-C4", "value_degrees": 125.4}
{"angle": "C3-C4-N5", "value_degrees": 123.0}
{"angle": "C4-N5-C6", "value_degrees": 127.0}
{"angle": "N5-C6-C7", "value_degrees": 117.0}
{"angle": "N5-C6-O8", "value_degrees": 119.9}
{"angle": "C7-C6-O8", "value_degrees": 123.1}
{"angle": "C2-C9-N10", "value_degrees": 115.1}
{"angle": "C2-C9-O11", "value_degrees": 123.0}
{"angle": "N10-C9-O11", "value_degrees": 121.9}